**Vibrations (computed, gas phase, harmonic)**

CC(=O)C[C@@H]1CCSCN[C@@H]2[C@@H](Cl)CO[C@@H](N)[C@]12P(C)C, C14H26ClN2O2PS:

Vibrational wavenumbers, cm⁻¹: 18, 39, 54, 65, 79, 92, 101, 119, 127, 154, 168, 176, 196, 201, 208, 212, 229, 234, 262, 268, 273, 290, 308, 321, 332, 344, 356, 377, 398, 412, 427, 461, 474, 491, 521, 557, 580, 604, 632, 676, 688, 692, 726, 735, 755, 774, 796, 806, 826, 835, 853, 873, 882, 897, 910, 939, 957, 961, 962, 980, 996, 1012, 1042, 1059, 1069, 1091, 1102, 1117, 1130, 1146, 1160, 1188, 1196, 1210, 1214, 1236, 1268, 1273, 1278, 1288, 1306, 1312, 1320, 1326, 1331, 1344, 1350, 1379, 1386, 1390, 1401, 1411, 1416, 1421, 1425, 1464, 1467, 1471, 1473, 1473, 1476, 1481, 1486, 1497, 1502, 1507, 1515, 1654, 1772, 3022, 3028, 3029, 3030, 3037, 3042, 3050, 3056, 3076, 3091, 3097, 3105, 3108, 3109, 3110, 3111, 3112, 3128, 3130, 3158, 3159, 3162, 3205, 3508, 3562, 3616
Zero-point energy: 250.7 kcal/mol
Entropy at 298.15 K (vibrations below 60 cm^-1 counted as 60): 665.1 J/(mol K)
Rotational constants (GHz): 0.311, 0.216, 0.186

CC(=O)C[C@@H]1CCSCN[C@@H]2[C@@H](Cl)CO[C@H](N)[C@]12P(C)C, C14H26ClN2O2PS:

Vibrational wavenumbers, cm⁻¹: 37, 50, 67, 76, 93, 113, 127, 137, 143, 160, 182, 182, 196, 209, 230, 254, 258, 268, 275, 289, 290, 300, 313, 315, 322, 333, 346, 368, 386, 404, 414, 443, 455, 515, 534, 560, 579, 593, 633, 653, 690, 706, 709, 737, 762, 804, 805, 817, 823, 839, 862, 867, 877, 906, 917, 924, 945, 969, 973, 983, 1013, 1019, 1042, 1058, 1079, 1099, 1106, 1133, 1146, 1155, 1175, 1191, 1211, 1237, 1240, 1249, 1256, 1270, 1282, 1290, 1310, 1316, 1323, 1328, 1338, 1358, 1365, 1374, 1390, 1398, 1400, 1406, 1418, 1428, 1449, 1462, 1468, 1471, 1475, 1481, 1482, 1489, 1494, 1498, 1506, 1510, 1513, 1672, 1762, 2987, 2990, 3008, 3012, 3016, 3021, 3027, 3030, 3036, 3050, 3070, 3090, 3094, 3099, 3105, 3105, 3119, 3132, 3134, 3146, 3150, 3157, 3160, 3527, 3562, 3614
Zero-point energy: 251.0 kcal/mol
Entropy at 298.15 K (vibrations below 60 cm^-1 counted as 60): 649.8 J/(mol K)
Rotational constants (GHz): 0.279, 0.238, 0.197

CC(=O)C[C@@H]1CCSCN[C@H]2[C@@H](Cl)CO[C@H](N)[C@@]12P(C)C, C14H26ClN2O2PS:

Vibrational wavenumbers, cm⁻¹: 50, 58, 81, 85, 95, 106, 112, 131, 156, 162, 170, 189, 197, 198, 203, 209, 242, 251, 258, 271, 284, 295, 304, 309, 320, 327, 349, 371, 385, 398, 440, 458, 479, 510, 536, 561, 599, 620, 633, 648, 665, 692, 709, 726, 767, 812, 823, 837, 846, 853, 869, 884, 894, 911, 930, 932, 952, 966, 971, 984, 994, 1034, 1036, 1060, 1083, 1096, 1109, 1122, 1129, 1139, 1175, 1180, 1189, 1214, 1241, 1248, 1254, 1257, 1273, 1291, 1305, 1318, 1326, 1335, 1337, 1347, 1353, 1358, 1371, 1379, 1387, 1393, 1414, 1415, 1436, 1458, 1459, 1466, 1468, 1473, 1477, 1486, 1488, 1499, 1504, 1505, 1564, 1668, 1766, 3002, 3034, 3035, 3037, 3038, 3039, 3044, 3044, 3051, 3059, 3095, 3101, 3110, 3112, 3116, 3118, 3120, 3131, 3134, 3149, 3154, 3160, 3176, 3509, 3531, 3593
Zero-point energy: 251.1 kcal/mol
Entropy at 298.15 K (vibrations below 60 cm^-1 counted as 60): 652.7 J/(mol K)
Rotational constants (GHz): 0.291, 0.236, 0.187